Bond dissociation enthalpy by substituent (calculated, isolated molecules, 298.15 K, ±0.5 kcal/mol)

substituent	molecule	product	bond dissociation enthalpy (kcal/mol)
methoxy	COCC(=O)c1cccc(S)c1	COC[C]=O + Sc1c[c]ccc1	96.9
isopropyl	CC(C)CC(=O)c1cccc(S)c1	CC(C)C[C]=O + Sc1c[c]ccc1	97.7
acetoxy	CC(=O)OCC(=O)c1cccc(S)c1	CC(=O)OC[C]=O + Sc1c[c]ccc1	98.4
aminomethyl	NCCC(=O)c1cccc(S)c1	NCC[C]=O + Sc1c[c]ccc1	98.4
carboxy	O=C(O)CC(=O)c1cccc(S)c1	O=[C]CC(=O)O + Sc1c[c]ccc1	99.1

substituent	molecule	product	bond dissociation enthalpy (kcal/mol)
methyl	CCC(N)=S	CC[C]=S + [NH2]	97.2
cyanomethyl	N#CCCC(N)=S	N#CCC[C]=S + [NH2]	99.7
4-(trifluoromethyl)phenyl	NC(=S)Cc1ccc(C(F)(F)F)cc1	[NH2] + FC(F)(F)c1ccc(C[C]=S)cc1	99.7
formyl	NC(=S)CC=O	[NH2] + O=CC[C]=S	99.8
4-chlorophenyl	NC(=S)Cc1ccc(Cl)cc1	[NH2] + S=[C]Cc1ccc(Cl)cc1	99.9

substituent	molecule	product	bond dissociation enthalpy (kcal/mol)
isopropyl	COC(N)(C#N)CC(C)C	COC([NH])(C#N)CC(C)C + [H]	102.7
fluoromethyl	COC(N)(C#N)CCF	COC([NH])(C#N)CCF + [H]	102.9
amino	COC(N)(C#N)CN	COC([NH])(C#N)CN + [H]	102.9
carboxy	COC(N)(C#N)CC(=O)O	COC([NH])(C#N)CC(=O)O + [H]	103.9
ethyl	CCCC(N)(C#N)OC	CCCC([NH])(C#N)OC + [H]	104.1